Distorted molecules, calculated positions (pm), relaxed positions (pm), forces (nN, ±0.014) and work on the way back, half of force times distance (zJ). Atoms in the order of the SMILES, hydrogens last

**C=C[C@@H](OC/C=C/C(C)(C)C)[S@@](C)=O**

atom  x (pm)  y (pm)  z (pm)  x0 (pm)  y0 (pm)  z0 (pm)  Fx (nN)  Fy (nN)  Fz (nN)  work (zJ)
C1    175.3   192.3   -184.9  172.3    198.5    -202.3   -1.625   1.575    -11.877  111
C2    91.8    169.6   -305.3  92.4     170.1    -305.0   -1.688   -2.729   17.257   1
C3    -46.9   94.6    -289.4  -38.6    100.5    -289.7   4.608    12.461   -1.808   56
O4    -61.9   51.8    -172.3  -69.3    62.1     -158.8   -10.466  22.691   4.219    184
C5    -33.7   -50.6   -127.2  -25.2    -70.5    -128.6   9.216    -30.974  4.604    344
C6    -55.6   -104.3  22.0    -51.6    -96.6    15.6     -0.869   5.174    -2.986   28
C7    51.8    -139.9  100.1   44.1     -133.5   100.7    -15.625  1.944    4.655    68
C8    21.2    -158.9  256.5   28.6     -164.7   247.1    6.044    -4.150   -6.241   64
C9    -119.9  -138.6  294.8   -113.5   -141.6   296.9    13.873   9.816    10.998   41
C10   124.5   -66.2   318.8   125.2    -74.9    325.2    7.103    -24.569  5.216    126
C11   71.1    -310.6  277.1   67.5     -311.1   269.6    -5.069   2.185    -10.291  47
S12   -190.0  206.9   -340.9  -179.0   206.7    -346.4   3.039    0.330    -3.613   27
C13   -148.3  330.3   -221.5  -158.7   335.0    -223.0   -8.749   4.499    -8.973   63
O14   -143.8  264.9   -476.8  -137.2   263.8    -476.9   -1.461   -1.602   3.449    -4
H15   268.4   253.3   -214.3  266.3    249.5    -217.8   -2.159   -2.053   1.870    3
H16   153.1   152.6   -91.3   145.2    171.0    -101.3   -0.549   -0.346   2.255    -12
H17   122.4   188.0   -393.5  118.2    198.7    -406.1   3.440    2.880    -9.667   69
H18   -45.9   23.6    -351.1  -44.6    15.5     -358.8   -0.418   -9.427   -8.959   72
H19   75.5    -77.9   -154.7  81.6     -80.1    -150.3   -1.009   0.176    1.272    0
H20   -84.4   -141.1  -201.8  -80.1    -140.6   -192.3   0.974    1.995    2.702    15
H21   -166.7  -72.6   43.8    -154.1   -84.3    48.3     3.624    -2.070   1.014    37
H22   139.2   -138.4  59.7    145.5    -143.6   62.5     8.800    -0.333   -3.272   24
H23   -123.8  -167.1  399.8   -119.3   -164.2   403.4    -0.516   0.862    0.442    1
H24   -141.9  -38.0   276.3   -143.8   -37.8    282.7    -1.045   2.574    0.478    3
H25   -178.1  -189.0  252.2   -184.8   -205.7   245.1    -13.475  -12.329  -10.660  186
H26   97.3    16.1    314.5   100.0    30.3     311.5    -6.272   22.225   -0.884   151
H27   225.9   -89.0   280.9   227.9    -90.0    291.6    -1.008   0.867    -0.420   -4
H28   135.1   -106.6  427.0   120.8    -98.0    431.7    -0.445   1.999    -1.916   7
H29   -7.9    -380.4  217.7   -0.1     -377.9   216.3    3.094    2.392    1.962    14
H30   168.0   -322.3  231.9   169.0    -330.4   234.5    0.605    -0.411   0.546    3
H31   57.8    -329.5  371.2   63.3     -335.5   375.9    0.093    -2.492   8.897    29
H32   -246.8  403.9   -243.2  -238.9   406.5    -239.9   4.551    -1.950   0.516    16
H33   -60.7   372.5   -249.9  -61.8    382.2    -237.0   4.125    2.110    -0.180   7
H34   -175.4  298.7   -134.8  -167.1   290.2    -124.3   -0.739   -3.322   9.389    60

Sum of the work: 1836 zJ. Energy above the relaxed shape: 1694 zJ

**C=C/C=C(/CN)C(=O)Br**

atom  x (pm)  y (pm)  z (pm)  x0 (pm)  y0 (pm)  z0 (pm)  Fx (nN)  Fy (nN)  Fz (nN)  work (zJ)
C1    69.7    312.1   41.2    68.5     313.8    39.8     0.664    4.665    0.760    3
C2    -7.0    209.6   22.7    -9.3     206.3    20.9     -4.839   -3.974   -0.893   13
C3    46.8    78.3    -2.2    48.7     75.4     -1.9     1.614    -1.590   0.007    4
C4    -15.1   -40.7   -21.3   -14.3    -42.1    -24.5    0.284    -0.410   -0.437   1
C5    64.4    -171.5  -47.7   63.1     -169.5   -47.7    -0.494   2.299    0.661    3
N6    36.0    -276.8  47.9    37.1     -276.3   48.0     0.877    0.592    1.491    1
C7    -164.2  -43.9   -21.8   -162.1   -46.1    -24.6    4.725    -3.673   -3.252   14
O8    -238.9  19.3    36.8    -238.0   20.6     37.4     -4.307   3.791    3.528    2
Br9   -236.5  -178.4  -150.3  -236.9   -180.2   -150.0   -0.082   -0.245   -0.224   0
H10   22.3    410.2   58.2    25.8     411.6    56.4     1.030    -0.813   -0.113   1
H11   176.4   303.0   38.8    176.4    305.7    39.1     0.560    0.194    0.083    0
H12   -118.8  213.5   22.9    -116.8   215.8    23.1     1.887    0.601    0.193    3
H13   156.8   71.7    -6.1    157.2    72.5     -4.0     -0.701   0.272    0.014    0
H14   171.4   -142.5  -42.6   169.2    -144.6   -44.0    -0.919   -0.562   -0.137   2
H15   40.0    -203.8  -148.5  42.7     -208.4   -147.3   0.300    -0.397   0.066    1
H16   -56.9   -313.4  35.4    -56.7    -312.5   36.5     -0.344   -0.046   -0.003   0
H17   44.5    -240.8  145.1   45.3     -242.2   142.9    -0.252   -0.701   -1.744   2

Sum of the work: 49 zJ. Energy above the relaxed shape: 48 zJ